# Computed enthalpies of isomers (isolated molecules, 298.15 K, ±0.2 kcal/mol)

## C7H9BrO

isomer,ΔH relative to the lowest isomer listed (kcal/mol)
C=CC/C=C/C(=O)CBr,0.0
C=CC/C=C\C(=O)CBr,1.8

## C4H3NS

isomer,ΔH relative to the lowest isomer listed (kcal/mol)
C#CCN=C=S,0.0
N#CC1=C[C@@H]1S,13.8

## C10H10F2OS

isomer,ΔH relative to the lowest isomer listed (kcal/mol)
C=C[C@@H](S/C=C\c1ccco1)C(F)F,0.0
C=C[C@@H](S/C=C/c1ccco1)C(F)F,0.1

## C5H7BrN2O

isomer,ΔH relative to the lowest isomer listed (kcal/mol)
CC(=O)N/N=C/C=C\Br,0.0
CC(=O)N/N=C/C=C/Br,0.6
CC(=O)N/N=C\C=C/Br,3.1
CC(=O)N/N=C\C=C\Br,3.1